Calculated positions (Å), a relaxed molecule. Atoms in the order of the SMILES, hydrogens last

Cl/C=C/[C@H]1C[C@H]1Cc1ccccc1:

atom x y z
Cl1 2.709 2.862 -2.003
C2 2.242 1.198 -2.005
C3 2.204 0.469 -0.894
C4 1.800 -0.946 -0.884
C5 2.363 -1.866 0.177
C6 0.912 -1.504 0.210
C7 0.346 -0.630 1.306
C8 -0.947 0.025 0.893
C9 -2.154 -0.660 1.032
C10 -3.350 -0.089 0.613
C11 -3.354 1.182 0.049
C12 -2.157 1.876 -0.091
C13 -0.962 1.299 0.328
H14 1.980 0.821 -2.981
H15 2.489 0.932 0.044
H16 1.650 -1.379 -1.864
H17 2.650 -2.866 -0.113
H18 3.004 -1.405 0.917
H19 0.228 -2.270 -0.132
H20 0.177 -1.246 2.190
H21 1.074 0.132 1.591
H22 -2.156 -1.647 1.476
H23 -4.277 -0.632 0.732
H24 -4.283 1.631 -0.274
H25 -2.151 2.865 -0.526
H26 -0.035 1.845 0.210